Bond dissociation enthalpies (computed, gas phase, 298.15 K, ±0.5 kcal/mol)

**C=CCC(N)CSC**

| bond | radicals formed | bond dissociation enthalpy (kcal/mol) |
| --- | --- | --- |
| C-C | [CH2]C=C + CSC[CH]N | 66.7 |
| C-S | C=CCC(N)C[S] + [CH3] | 72.7 |
| C-S | [CH2]C(N)CC=C + C[S] | 74.7 |
| C-C | C=CC[CH]N + [CH2]SC | 75.4 |
| C-H | C=C[CH]C(N)CSC + [H] | 85.5 |
| C-N | C=CC[CH]CSC + [NH2] | 85.9 |
| C-H | C=CC[C](N)CSC + [H] | 89.9 |
| C-H | C=CCC(N)[CH]SC + [H] | 93.6 |
| C-H | [CH2]SCC(N)CC=C + [H] | 93.9 |
| C-C | [CH]=C + [CH2]C(N)CSC | 100.7 |
| N-H | C=CCC([NH])CSC + [H] | 100.8 |
| C-H | C=[C]CC(N)CSC + [H] | 107.6 |
| C-H | [CH]=CCC(N)CSC + [H] | 111.7 |

**C=CCC(N)[N+](=O)[O-]**

| bond | radicals formed | bond dissociation enthalpy (kcal/mol) |
| --- | --- | --- |
| C-N | C=CC[CH]N + O=[N+][O-] | 59.7 |
| C-C | [CH2]C=C + N[CH][N+](=O)[O-] | 62.7 |
| C-H | C=CC[C](N)[N+](=O)[O-] + [H] | 84.2 |
| C-H | C=C[CH]C(N)[N+](=O)[O-] + [H] | 88.1 |
| C-N | C=CC[CH][N+](=O)[O-] + [NH2] | 89.3 |
| C-C | [CH]=C + [CH2]C(N)[N+](=O)[O-] | 102.1 |
| N-H | C=CCC([NH])[N+](=O)[O-] + [H] | 104.0 |
| C-H | C=[C]CC(N)[N+](=O)[O-] + [H] | 108.8 |
| C-H | [CH]=CCC(N)[N+](=O)[O-] + [H] | 111.5 |